# Proton affinities, calculated (gas phase, 298.15 K, ±1.8 kJ/mol)

## C#CC=NCF

ion formed	atom	proton affinity (kJ/mol)
C#CC=[NH+]CF	N	867

## C#CCC=NC

ion formed	atom	proton affinity (kJ/mol)
C#CCC=[NH+]C	N	938